**Vibrations, calculated (gas phase, harmonic)**

C#Cc1coc(CC)n1, C7H7NO

Harmonic vibrations (cm^-1): 38, 115, 139, 185, 218, 337, 377, 455, 534, 552, 618, 664, 677, 700, 747, 781, 797, 948, 986, 1002, 1091, 1108, 1151, 1219, 1272, 1287, 1340, 1382, 1418, 1486, 1508, 1515, 1603, 1634, 2184, 3050, 3063, 3121, 3132, 3141, 3306, 3465
Zero-point energy: 3.369 eV
Entropy at 298.15 K (vibrations below 60 cm^-1 counted as 60): 379.9 J/(mol K)
Rotational constants (GHz): 5.309, 0.905, 0.821

COC(=O)CCCS, C5H10O2S

Harmonic vibrations (cm^-1): 33, 50, 129, 157, 170, 203, 226, 265, 347, 391, 484, 586, 649, 686, 784, 839, 891, 914, 1015, 1030, 1054, 1127, 1186, 1192, 1199, 1218, 1254, 1298, 1327, 1392, 1412, 1466, 1479, 1482, 1485, 1497, 1509, 1789, 2699, 3044, 3061, 3066, 3075, 3092, 3108, 3130, 3147, 3181
Zero-point energy: 4.018 eV
Entropy at 298.15 K (vibrations below 60 cm^-1 counted as 60): 410.1 J/(mol K)
Rotational constants (GHz): 3.342, 0.791, 0.746

CC(C)(C)c1c[nH]c(C(F)(F)F)n1, C8H11F3N2

Harmonic vibrations (cm^-1): 18, 47, 94, 115, 169, 226, 235, 269, 288, 294, 330, 336, 384, 403, 413, 453, 502, 544, 578, 586, 615, 705, 756, 759, 785, 846, 950, 958, 966, 981, 994, 1050, 1056, 1113, 1159, 1194, 1203, 1214, 1251, 1253, 1309, 1338, 1397, 1398, 1409, 1427, 1484, 1495, 1495, 1508, 1510, 1510, 1523, 1574, 1606, 3027, 3029, 3033, 3102, 3105, 3106, 3111, 3124, 3127, 3287, 3672
Zero-point energy: 5.133 eV
Entropy at 298.15 K (vibrations below 60 cm^-1 counted as 60): 462.8 J/(mol K)
Rotational constants (GHz): 1.762, 0.425, 0.395

N#C[C@H]1N[C@H]1Oc1ccccc1, C9H8N2O

Harmonic vibrations (cm^-1): 47, 57, 90, 157, 218, 240, 335, 358, 419, 491, 516, 544, 590, 624, 657, 704, 766, 807, 825, 840, 842, 912, 946, 983, 1002, 1016, 1034, 1048, 1101, 1111, 1154, 1172, 1188, 1195, 1226, 1267, 1299, 1327, 1360, 1386, 1434, 1494, 1533, 1641, 1653, 2298, 3158, 3188, 3195, 3196, 3205, 3211, 3217, 3501
Zero-point energy: 4.202 eV
Entropy at 298.15 K (vibrations below 60 cm^-1 counted as 60): 416.7 J/(mol K)
Rotational constants (GHz): 2.481, 0.526, 0.456

N#C[C@H]1N[C@@H]1Oc1ccccc1, C9H8N2O

Harmonic vibrations (cm^-1): 36, 63, 94, 151, 216, 235, 311, 366, 417, 476, 516, 549, 576, 615, 639, 700, 764, 810, 830, 837, 902, 914, 959, 978, 999, 1017, 1040, 1045, 1079, 1104, 1125, 1171, 1185, 1194, 1223, 1264, 1300, 1328, 1348, 1359, 1462, 1493, 1533, 1642, 1653, 2294, 3145, 3188, 3195, 3202, 3207, 3214, 3220, 3512
Zero-point energy: 4.197 eV
Entropy at 298.15 K (vibrations below 60 cm^-1 counted as 60): 417.2 J/(mol K)
Rotational constants (GHz): 3.504, 0.425, 0.397

C=CCNS(=O)(=O)CF, C4H8FNO2S

Harmonic vibrations (cm^-1): 38, 66, 92, 152, 183, 229, 272, 362, 374, 404, 438, 483, 530, 570, 660, 765, 866, 930, 958, 968, 978, 1021, 1095, 1115, 1161, 1197, 1250, 1281, 1323, 1364, 1374, 1406, 1458, 1470, 1475, 1490, 1693, 3064, 3086, 3126, 3144, 3157, 3166, 3241, 3603
Zero-point energy: 3.539 eV
Entropy at 298.15 K (vibrations below 60 cm^-1 counted as 60): 412.6 J/(mol K)
Rotational constants (GHz): 2.013, 1.117, 0.932